Geometry and vibrations (computed, isolated molecules, Å, at the energy minimum)

ONc1nnc[nH]1, C2H4N4O

11
ONc1nnc[nH]1
C -0.0608 -0.0271 0.4873
H -1.4071 -2.4026 -0.6297
H 1.7835 1.9904 -1.1410
C 1.2069 1.4514 -0.4115
N 1.0178 1.8111 0.8243
N -0.7643 -1.2140 0.6888
H 0.4547 -0.2034 -1.5536
H -1.3939 -1.0734 1.4709
N 0.1857 0.8611 1.4064
N 0.5542 0.2791 -0.6802
O -1.5767 -1.4724 -0.4617

Vibrational wavenumbers, cm⁻¹: 68, 199, 330, 392, 485, 512, 661, 684, 755, 826, 910, 963, 1020, 1032, 1072, 1098, 1250, 1373, 1396, 1410, 1503, 1569, 1615, 3281, 3519, 3683, 3824
Zero-point energy: 50.7 kcal/mol
Entropy at 298.15 K (vibrations below 60 cm^-1 counted as 60): 327.4 J/(mol K)
Rotational constants (GHz): 7.894, 2.118, 1.721

N#Cc1ccc(-c2cc(C3CCC3)n[nH]2)cc1, C14H13N3

30
N#Cc1ccc(-c2cc(C3CCC3)n[nH]2)cc1
C -2.3145 -1.9024 -2.4691
C -1.8028 -2.0645 -3.9162
H -1.2688 2.4444 0.7889
C -0.1010 0.6976 0.4970
N 4.2126 1.0730 5.7987
C 2.9725 0.3054 2.6101
C -1.2978 0.2118 -1.3102
H -2.6791 0.2051 -2.8949
H -0.5736 1.8047 2.9267
H 2.4082 -0.2327 0.6182
C 0.4268 1.4076 2.8230
C 3.4827 1.0129 4.9015
H 0.9969 1.9661 4.8158
C 0.8135 0.7860 1.6316
H 0.0594 -1.0945 -3.3035
N -1.0958 1.5946 0.2850
C -0.2049 -0.2227 -0.5269
C 2.5781 0.9371 3.7919
C -0.9226 -0.8173 -3.6877
C 1.3009 1.4898 3.8954
H -0.8002 -0.1073 -4.5022
H 3.9636 -0.1177 2.5360
C 2.0962 0.2368 1.5402
H -2.5926 -1.8609 -4.6376
H -1.6940 -2.4607 -1.7678
H -3.3622 -2.1038 -2.2589
C -1.8666 -0.4197 -2.5257
H -1.3092 -2.9959 -4.1819
N -1.8260 1.3286 -0.8118
H 0.4004 -1.1015 -0.6658

Vibrational wavenumbers, cm⁻¹: 28, 41, 51, 69, 98, 118, 163, 174, 219, 277, 296, 385, 403, 408, 441, 474, 522, 542, 552, 562, 586, 653, 694, 714, 720, 742, 788, 792, 815, 852, 859, 878, 920, 938, 952, 976, 981, 990, 994, 1030, 1039, 1043, 1095, 1124, 1130, 1182, 1199, 1206, 1219, 1227, 1245, 1256, 1261, 1268, 1286, 1290, 1320, 1338, 1352, 1425, 1447, 1481, 1484, 1492, 1507, 1519, 1549, 1602, 1623, 1664, 2281, 3058, 3060, 3070, 3085, 3118, 3122, 3136, 3187, 3196, 3211, 3213, 3256, 3676
Zero-point energy: 151.9 kcal/mol
Entropy at 298.15 K (vibrations below 60 cm^-1 counted as 60): 505.8 J/(mol K)
Rotational constants (GHz): 1.668, 0.175, 0.164

COC(=O)c1ccc(C(N)=O)nn1, C7H7N3O3

20
COC(=O)c1ccc(C(N)=O)nn1
C -3.5251 2.3282 0.2369
H 4.7163 -0.8785 -1.7361
H -1.0071 -1.6561 1.5498
C -0.6514 0.0409 0.2870
C 3.1157 -1.4162 -0.6108
C 1.7358 -0.9247 -0.2590
H -3.5642 3.2446 -0.3388
H 1.3274 -2.5953 1.0177
O -2.2361 1.7630 -0.0367
C -0.3032 -1.1686 0.8929
H -4.3088 1.6421 -0.0721
N 1.3476 0.2234 -0.8093
N 0.1450 0.7162 -0.5376
H -3.6266 2.5328 1.2992
O -2.7851 0.0600 1.3196
N 3.7851 -0.6238 -1.4673
C 0.9435 -1.6728 0.6096
O 3.5437 -2.4514 -0.1343
H 3.3529 0.2221 -1.7942
C -2.0054 0.6143 0.5835

Vibrational wavenumbers, cm⁻¹: 33, 64, 74, 120, 143, 163, 222, 261, 286, 326, 332, 387, 454, 461, 464, 538, 634, 645, 655, 726, 760, 787, 834, 857, 904, 1005, 1030, 1062, 1094, 1104, 1162, 1180, 1186, 1187, 1229, 1328, 1365, 1425, 1465, 1486, 1498, 1506, 1599, 1608, 1627, 1771, 1778, 3069, 3152, 3189, 3220, 3232, 3592, 3741
Zero-point energy: 91.5 kcal/mol
Entropy at 298.15 K (vibrations below 60 cm^-1 counted as 60): 454.1 J/(mol K)
Rotational constants (GHz): 2.668, 0.380, 0.333

CC(=O)NC/C(=N/O)c1ccccc1, C10H12N2O2

26
CC(=O)NC/C(=N/O)c1ccccc1
H -0.9906 0.4215 4.0776
H 2.9144 3.2956 -0.8453
O -0.2004 -2.7605 -1.0412
H -0.8276 2.6191 2.9505
N 2.0546 1.7051 -1.2339
C -0.5214 0.4999 3.1071
H 0.9376 -1.4302 0.7450
N -0.2855 -0.6707 -1.9088
H 0.2596 2.8058 0.7524
C 0.5813 -0.5331 1.2310
H -0.0942 -1.6000 2.9578
C 1.1145 -0.3759 -1.7007
C 1.3225 0.7720 -0.7427
H -2.5562 -2.8872 -2.2422
O 2.3106 2.7488 -0.3380
H -0.8812 0.0500 -2.2730
C 0.7032 0.7091 0.5996
C -0.4271 1.7352 2.4747
C 0.1846 1.8439 1.2329
H 1.5618 -1.2903 -1.3145
C -0.0164 -0.6333 2.4813
H -2.7475 -1.1220 -2.3082
H -2.8153 -1.9784 -0.7583
C -2.3377 -1.9511 -1.7357
H 1.6043 -0.1237 -2.6391
C -0.8479 -1.8496 -1.5285

Vibrational wavenumbers, cm⁻¹: 30, 42, 47, 70, 84, 124, 195, 223, 244, 297, 341, 360, 409, 416, 450, 463, 480, 506, 587, 623, 631, 655, 693, 708, 742, 796, 862, 882, 947, 978, 995, 1002, 1010, 1018, 1049, 1054, 1059, 1101, 1113, 1136, 1176, 1214, 1256, 1288, 1301, 1332, 1365, 1368, 1403, 1410, 1479, 1482, 1492, 1496, 1536, 1556, 1626, 1650, 1687, 1745, 3058, 3076, 3129, 3139, 3154, 3183, 3193, 3202, 3210, 3233, 3654, 3838
Zero-point energy: 132.0 kcal/mol
Entropy at 298.15 K (vibrations below 60 cm^-1 counted as 60): 488.0 J/(mol K)
Rotational constants (GHz): 0.852, 0.568, 0.394

CC(=O)NC/C(=N\O)c1ccccc1, C10H12N2O2

26
CC(=O)NC/C(=N\O)c1ccccc1
C -2.6898 2.5295 -1.4446
H 1.5810 1.2694 -1.7229
O 1.7472 2.5573 0.3749
H -0.1958 2.7224 -0.9265
H -2.2534 3.5111 -1.2753
C 0.4190 -3.4984 1.6392
H 0.3810 -0.0259 -1.8165
C 0.6971 0.8433 -1.2505
H 2.1583 3.0631 1.0789
H 2.4410 -0.8134 2.0927
H -1.1781 -3.5987 0.2095
H 0.2561 -4.4987 2.0146
H 2.0681 -3.0998 2.9577
C 1.0610 0.4551 0.1643
H -3.3540 2.2849 -0.6181
C 1.6506 -1.4285 1.6885
N 1.5804 1.2951 0.9838
H -0.8166 -1.3204 -0.6467
C 0.8464 -0.9175 0.6640
O -1.9618 0.2955 -1.8748
C -1.6587 1.4358 -1.5612
C -0.1717 -1.7109 0.1302
N -0.3794 1.8088 -1.2997
H -3.2825 2.5466 -2.3552
C -0.3827 -2.9951 0.6227
C 1.4372 -2.7106 2.1710

Vibrational wavenumbers, cm⁻¹: 38, 43, 57, 80, 92, 129, 169, 225, 278, 304, 356, 369, 398, 413, 443, 449, 508, 521, 612, 622, 630, 648, 690, 710, 772, 834, 870, 877, 932, 954, 1001, 1002, 1014, 1018, 1040, 1049, 1060, 1082, 1109, 1138, 1175, 1210, 1259, 1297, 1308, 1324, 1365, 1380, 1406, 1422, 1478, 1480, 1487, 1495, 1539, 1555, 1622, 1651, 1673, 1739, 3058, 3079, 3141, 3152, 3164, 3178, 3184, 3195, 3205, 3212, 3656, 3847
Zero-point energy: 132.2 kcal/mol
Entropy at 298.15 K (vibrations below 60 cm^-1 counted as 60): 485.7 J/(mol K)
Rotational constants (GHz): 1.059, 0.461, 0.342